Electron affinities of radicals (computed, gas phase, 298.15 K, ±0.5 kcal/mol):

| radical | anion | electron affinity (kcal/mol) |
| --- | --- | --- |
| COP(=O)(CCC[NH])OC | COP(=O)(CCC[NH-])OC | 29.3 |